Electron affinities of radicals, calculated (isolated molecules, 298.15 K, machine-learned potential, ±2 kJ/mol):

| radical | anion | electron affinity (kJ/mol) |
| --- | --- | --- |
| [NH]Cc1ccc2ccc(O)cc2n1 | [NH-]Cc1ccc2ccc(O)cc2n1 | 123 |
| NCc1ccc2ccc([O])cc2n1 | NCc1ccc2ccc([O-])cc2n1 | 261 |